Conformers (computed, gas phase, atoms numbered as in the SMILES, hydrogens last, ±0.1 kcal/mol):

**C=CC(=N)CCN**

| conformer | shape | energy above the lowest (kcal/mol) |
| --- | --- | --- |
| 1 | C1-C2-C3-N4 178°; C2-C3-C5-C6 -180°; C3-C5-C6-N7 -69°; C5-C6-N7-H16 73° | 0.00 |
| 2 | C1-C2-C3-N4 -180°; C2-C3-C5-C6 84°; C3-C5-C6-N7 67°; C5-C6-N7-H16 65° | 1.52 |
| 3 | C1-C2-C3-N4 -179°; C2-C3-C5-C6 179°; C3-C5-C6-N7 178°; C5-C6-N7-H16 -174° | 1.63 |
| 4 | C1-C2-C3-N4 178°; C2-C3-C5-C6 -167°; C3-C5-C6-N7 -66°; C5-C6-N7-H16 -178°; hydrogen bond N4-H···N7 2.22 Å | 1.65 |
| 5 | C1-C2-C3-N4 -180°; C2-C3-C5-C6 179°; C3-C5-C6-N7 -179°; C5-C6-N7-H16 60° | 2.10 |

**C=CC(=N)CCl**

| conformer | shape | energy above the lowest (kcal/mol) |
| --- | --- | --- |
| 1 | C1-C2-C3-N4 179°; C2-C3-C5-Cl6 -179° | 0.00 |
| 2 | C1-C2-C3-N4 177°; C2-C3-C5-Cl6 -71° | 1.14 |
| 3 | C1-C2-C3-N4 6°; C2-C3-C5-Cl6 -180° | 1.46 |
| 4 | C1-C2-C3-N4 179°; C2-C3-C5-Cl6 -74° | 1.79 |
| 5 | C1-C2-C3-N4 29°; C2-C3-C5-Cl6 -63° | 2.34 |

**C=CC(=N)CN**

| conformer | shape | energy above the lowest (kcal/mol) |
| --- | --- | --- |
| 1 | C1-C2-C3-N4 -177°; C2-C3-C5-N6 174°; C3-C5-N6-H13 159°; hydrogen bond N4-H···N6 2.19 Å | 0.00 |
| 2 | C1-C2-C3-N4 180°; C2-C3-C5-N6 -180°; C3-C5-N6-H13 60° | 0.46 |
| 3 | C1-C2-C3-N4 179°; C2-C3-C5-N6 -180°; C3-C5-N6-H13 -56° | 0.47 |
| 4 | C1-C2-C3-N4 1°; C2-C3-C5-N6 -173°; C3-C5-N6-H13 81°; hydrogen bond N4-H···N6 2.21 Å | 1.45 |
| 5 | C1-C2-C3-N4 -1°; C2-C3-C5-N6 -179°; C3-C5-N6-H13 60° | 1.84 |

**C=CC(=N)COC**

| conformer | shape | energy above the lowest (kcal/mol) |
| --- | --- | --- |
| 1 | C1-C2-C3-N4 180°; C2-C3-C5-O6 179°; C3-C5-O6-C7 179°; hydrogen bond N4-H···O6 2.13 Å | 0.00 |
| 2 | C1-C2-C3-N4 179°; C2-C3-C5-O6 -172°; C3-C5-O6-C7 84°; hydrogen bond N4-H···O6 2.21 Å | 0.50 |
| 3 | C1-C2-C3-N4 1°; C2-C3-C5-O6 -180°; C3-C5-O6-C7 -180°; hydrogen bond N4-H···O6 2.16 Å | 1.46 |
| 4 | C1-C2-C3-N4 -4°; C2-C3-C5-O6 -172°; C3-C5-O6-C7 83°; hydrogen bond N4-H···O6 2.24 Å | 1.98 |
| 5 | C1-C2-C3-N4 179°; C2-C3-C5-O6 -57°; C3-C5-O6-C7 -64° | 1.98 |